Calculated bond lengths and angles (gas phase, atoms numbered as in the SMILES, hydrogens last):

**C=C[C@H](CC(=O)O)S/C=C/CC(C)=O**

bond,length (Å)
C1=C2,1.331
C2-C3,1.496
C3-C4,1.534
C4-C5,1.508
C5=O6,1.209
C5-O7,1.331
C3-S8,1.834
S8-C9,1.755
C9=C10,1.333
C10-C11,1.493
C11-C12,1.517
C12-C13,1.503
C12=O14,1.214

angle,value (degrees)
C1-C2-C3,123.8
C2-C3-C4,110.6
C2-C3-S8,107.3
C4-C3-S8,112.3
C3-C4-C5,110.8
C4-C5-O6,123.2
C4-C5-O7,112.7
O6-C5-O7,124.1
C3-S8-C9,99.7
S8-C9-C10,123.4
C9-C10-C11,122.2
C10-C11-C12,114.0
C11-C12-C13,116.0
C11-C12-O14,122.9

**C[Si](C)(C)[C@H]1C[N@]1[Si](C)(C)C**

bond,length (Å)
C1-Si2,1.865
Si2-C3,1.869
Si2-C4,1.867
Si2-C5,1.868
C5-C6,1.492
C6-N7,1.449
N7-Si8,1.736
Si8-C9,1.872
Si8-C10,1.861
Si8-C11,1.861
N7-C5,1.483

angle,value (degrees)
C1-Si2-C3,110.7
C1-Si2-C4,110.2
C1-Si2-C5,108.5
C3-Si2-C4,110.1
C3-Si2-C5,109.4
C4-Si2-C5,107.8
Si2-C5-C6,122.4
Si2-C5-N7,114.2
C6-C5-N7,58.3
C5-C6-N7,60.5
C6-N7-Si8,123.2
C6-N7-C5,61.2
Si8-N7-C5,122.3
N7-Si8-C9,112.5

**CC(C)(C)C(=O)C(=O)CCl**

bond,length (Å)
C1-C2,1.524
C2-C3,1.535
C2-C4,1.530
C2-C5,1.517
C5=O6,1.211
C5-C7,1.539
C7=O8,1.207
C7-C9,1.511
C9-Cl10,1.784

angle,value (degrees)
C1-C2-C3,109.8
C1-C2-C4,110.3
C1-C2-C5,108.6
C3-C2-C4,110.1
C3-C2-C5,108.1
C4-C2-C5,109.9
C2-C5-O6,124.2
C2-C5-C7,119.9
O6-C5-C7,115.8
C5-C7-O8,122.2
C5-C7-C9,115.2
O8-C7-C9,122.5
C7-C9-Cl10,107.3

**FC(F)(F)n1ncc(C#Cc2nnon2)n1**

bond,length (Å)
F1-C2,1.324
C2-F3,1.314
C2-F4,1.314
C2-N5,1.442
N5:N6,1.332
N6:C7,1.322
C7:C8,1.412
C8-C9,1.417
C9#C10,1.206
C10-C11,1.413
C11:N12,1.388
N12:N13,1.250
N13:O14,1.400
O14:N15,1.348
C8:N16,1.334
N16:N5,1.324
N15:C11,1.305

angle,value (degrees)
F1-C2-F3,108.9
F1-C2-F4,108.8
F1-C2-N5,110.5
F3-C2-F4,110.2
F3-C2-N5,109.2
F4-C2-N5,109.3
C2-N5-N6,121.4
C2-N5-N16,121.0
N6-N5-N16,116.9
N5-N6-C7,103.0
N6-C7-C8,108.7
C7-C8-C9,129.0
C7-C8-N16,108.7
C9-C8-N16,122.3